# Conformers, computed (gas phase, atoms numbered as in the SMILES, hydrogens last, ±0.1 kcal/mol)

## CCc1cc(C(=O)N[C@@]2(C(C)(C)CNC)CC[C@@H](NN)NC2)co1

conformer  shape                                                                                                                                                                                      relative energy (kcal/mol)
1          C1-C2-C3-C4 115°; C4-C5-C6-O7 -23°; C5-C6-N8-C9 175°; C6-N8-C9-C10 81°; N8-C9-C10-C11 -84°; N8 on C9 axial; C10 on C9 equatorial; N19 on C18 equatorial                                    0.00
2          C1-C2-C3-C4 117°; C4-C5-C6-O7 -19°; C5-C6-N8-C9 166°; C6-N8-C9-C10 103°; N8-C9-C10-C11 160°; N8 on C9 axial; C10 on C9 equatorial; N19 on C18 equatorial; hydrogen bond N14-H···O7 1.94 Å  0.29
3          C1-C2-C3-C4 -117°; C4-C5-C6-O7 -8°; C5-C6-N8-C9 169°; C6-N8-C9-C10 -174°; N8-C9-C10-C11 179°; hydrogen bond N8-H···N14 1.95 Å                                                              1.60
4          C1-C2-C3-C4 -2°; C4-C5-C6-O7 172°; C5-C6-N8-C9 -177°; C6-N8-C9-C10 86°; N8-C9-C10-C11 -54°                                                                                                 4.51
5          C1-C2-C3-C4 113°; C4-C5-C6-O7 26°; C5-C6-N8-C9 -155°; C6-N8-C9-C10 -94°; N8-C9-C10-C11 47°; N8 on C9 axial; C10 on C9 equatorial; N19 on C18 equatorial                                    4.54

## CCc1cc(C(=O)Nc2nc3c(nc2OC)CC3)c(/C=N/O)cn1

conformer  shape                                                                                        relative energy (kcal/mol)
1          C1-C2-C3-C4 -104°; C4-C5-C6-O7 63°; C5-C6-N8-C9 -11°; C6-N8-C9-N10 43°; N13-C14-O15-C16 0°   0.00
2          C1-C2-C3-C4 -106°; C4-C5-C6-O7 -79°; C5-C6-N8-C9 14°; C6-N8-C9-N10 -11°; N13-C14-O15-C16 0°  0.40
3          C1-C2-C3-C4 107°; C4-C5-C6-O7 -82°; C5-C6-N8-C9 14°; C6-N8-C9-N10 -5°; N13-C14-O15-C16 0°    0.50
4          C1-C2-C3-C4 -179°; C4-C5-C6-O7 70°; C5-C6-N8-C9 -12°; C6-N8-C9-N10 29°; N13-C14-O15-C16 1°   1.00
5          C1-C2-C3-C4 168°; C4-C5-C6-O7 -80°; C5-C6-N8-C9 15°; C6-N8-C9-N10 -8°; N13-C14-O15-C16 0°    1.23

## CCc1cc(C(=O)OCc2cccc(S(C)(=O)=O)c2)cnn1

conformer  shape                                                                                        relative energy (kcal/mol)
1          C1-C2-C3-C4 -87°; C4-C5-C6-O7 4°; C5-C6-O8-C9 -177°; C6-O8-C9-C10 78°; O8-C9-C10-C11 72°     0.00
2          C1-C2-C3-C4 -85°; C4-C5-C6-O7 -175°; C5-C6-O8-C9 -178°; C6-O8-C9-C10 78°; O8-C9-C10-C11 68°  0.30
3          C1-C2-C3-C4 93°; C4-C5-C6-O7 2°; C5-C6-O8-C9 -179°; C6-O8-C9-C10 83°; O8-C9-C10-C11 -100°    0.44
4          C1-C2-C3-C4 84°; C4-C5-C6-O7 -3°; C5-C6-O8-C9 179°; C6-O8-C9-C10 -85°; O8-C9-C10-C11 95°     0.44
5          C1-C2-C3-C4 84°; C4-C5-C6-O7 -2°; C5-C6-O8-C9 -180°; C6-O8-C9-C10 -179°; O8-C9-C10-C11 92°   0.83

## CCc1cc(C(C)=O)cc(C[C@@H](O)Sc2ccccc2O)c1CC

conformer  shape                                                                                                                                relative energy (kcal/mol)
1          C1-C2-C3-C4 90°; C4-C5-C6-C7 26°; C9-C10-C11-C12 -59°; C10-C11-C12-O13 178°; C11-C12-O13-H38 -176°; hydrogen bond O21-H···O8 1.98 Å  0.00
2          C1-C2-C3-C4 0°; C4-C5-C6-C7 -7°; C9-C10-C11-C12 116°; C10-C11-C12-O13 176°; C11-C12-O13-H38 57°                                      1.14
3          C1-C2-C3-C4 -5°; C4-C5-C6-C7 0°; C9-C10-C11-C12 -93°; C10-C11-C12-O13 58°; C11-C12-O13-H38 56°                                       1.26
4          C1-C2-C3-C4 70°; C4-C5-C6-C7 2°; C9-C10-C11-C12 -1°; C10-C11-C12-O13 66°; C11-C12-O13-H38 47°                                        2.82
5          C1-C2-C3-C4 -98°; C4-C5-C6-C7 3°; C9-C10-C11-C12 -12°; C10-C11-C12-O13 76°; C11-C12-O13-H38 -173°                                    4.03